# Computed conformers (gas phase, atoms numbered as in the SMILES, hydrogens last, ±0.4 kJ/mol)

## c1ccc([C@H]2O[C@H]2C2CCC2)cc1

conformer: shape, ΔE (kJ/mol)
- 1: C3-C4-C5-O6 -179°; O6-C7-C8-C9 169°, 0.0
- 2: C3-C4-C5-O6 -153°; O6-C7-C8-C9 -78°, 3.4
- 3: C3-C4-C5-O6 1°; O6-C7-C8-C9 -179°, 3.4
- 4: C3-C4-C5-O6 -145°; O6-C7-C8-C9 -83°, 11.0

## NC(=O)[C@H]1COOO1

- 1: H9-N1-C2-O3 -176°; N1-C2-C4-C5 -123°, 0.0
- 2: H9-N1-C2-O3 -178°; N1-C2-C4-C5 -106°, 2.2

## CC(C)(C)[C@H]([N@]1C[C@H]1N)[Si](C)(C)CNc1csnn1

- 1: C1-C2-C5-N6 -46°; C2-C5-N6-C7 156°; C7-C8-N9-H33 152°; C2-C5-Si10-C11 -166°; C5-Si10-C13-N14 45°; hydrogen bond N14-H···N6 2.01 Å, 0.0
- 2: C1-C2-C5-N6 174°; C2-C5-N6-C7 152°; C7-C8-N9-H33 34°; C2-C5-Si10-C11 -81°; C5-Si10-C13-N14 180°, 20.9
- 3: C1-C2-C5-N6 177°; C2-C5-N6-C7 152°; C7-C8-N9-H33 153°; C2-C5-Si10-C11 175°; C5-Si10-C13-N14 -96°, 23.7
- 4: C1-C2-C5-N6 -166°; C2-C5-N6-C7 159°; C7-C8-N9-H33 153°; C2-C5-Si10-C11 -159°; C5-Si10-C13-N14 164°, 23.9
- 5: C1-C2-C5-N6 178°; C2-C5-N6-C7 153°; C7-C8-N9-H33 -83°; C2-C5-Si10-C11 150°; C5-Si10-C13-N14 -28°, 24.3

## CC(C)(C)[C@H]([N@]1C[C@@H]1N)[Si](C)(C)CNc1csnn1

- 1: C1-C2-C5-N6 73°; C2-C5-N6-C7 164°; C7-C8-N9-H33 -151°; C2-C5-Si10-C11 -165°; C5-Si10-C13-N14 43°; hydrogen bond N14-H···N6 2.05 Å, 0.0
- 2: C1-C2-C5-N6 -174°; C2-C5-N6-C7 167°; C7-C8-N9-H33 67°; C2-C5-Si10-C11 -136°; C5-Si10-C13-N14 -42°; hydrogen bond N14-H···N6 2.12 Å, 1.6
- 3: C1-C2-C5-N6 -45°; C2-C5-N6-C7 163°; C7-C8-N9-H33 -150°; C2-C5-Si10-C11 -46°; C5-Si10-C13-N14 48°; hydrogen bond N14-H···N6 2.15 Å, 11.2
- 4: C1-C2-C5-N6 -67°; C2-C5-N6-C7 162°; C7-C8-N9-H33 67°; C2-C5-Si10-C11 164°; C5-Si10-C13-N14 -47°, 14.7
- 5: C1-C2-C5-N6 -66°; C2-C5-N6-C7 162°; C7-C8-N9-H33 -172°; C2-C5-Si10-C11 -84°; C5-Si10-C13-N14 -179°, 17.3

## CC(C)(C)[C@H]([N@@]1C[C@H]1N)[Si](C)(C)CNc1csnn1

- 1: C1-C2-C5-N6 -66°; C2-C5-N6-C7 79°; C7-C8-N9-H33 -67°; C2-C5-Si10-C11 -95°; C5-Si10-C13-N14 86°, 0.0
- 2: C1-C2-C5-N6 -58°; C2-C5-N6-C7 84°; C7-C8-N9-H33 25°; C2-C5-Si10-C11 -110°; C5-Si10-C13-N14 -56°; hydrogen bond N14-H···N6 2.07 Å, 6.0
- 3: C1-C2-C5-N6 171°; C2-C5-N6-C7 77°; C7-C8-N9-H33 165°; C2-C5-Si10-C11 -87°; C5-Si10-C13-N14 85°, 9.5
- 4: C1-C2-C5-N6 47°; C2-C5-N6-C7 77°; C7-C8-N9-H33 -176°; C2-C5-Si10-C11 -79°; C5-Si10-C13-N14 -175°, 13.3

## CC(C)(C)[C@H]([N@@]1C[C@@H]1N)[Si](C)(C)CNc1csnn1

- 1: C1-C2-C5-N6 -166°; C2-C5-N6-C7 89°; C7-C8-N9-H33 -32°; C2-C5-Si10-C11 81°; C5-Si10-C13-N14 49°, 0.0
- 2: C1-C2-C5-N6 74°; C2-C5-N6-C7 87°; C7-C8-N9-H33 79°; C2-C5-Si10-C11 80°; C5-Si10-C13-N14 166°, 4.1
- 3: C1-C2-C5-N6 -67°; C2-C5-N6-C7 83°; C7-C8-N9-H33 -34°; C2-C5-Si10-C11 -84°; C5-Si10-C13-N14 180°, 7.7
- 4: C1-C2-C5-N6 55°; C2-C5-N6-C7 84°; C7-C8-N9-H33 -34°; C2-C5-Si10-C11 156°; C5-Si10-C13-N14 176°, 13.0
- 5: C1-C2-C5-N6 178°; C2-C5-N6-C7 -71°; C7-C8-N9-H33 -38°; C2-C5-Si10-C11 44°; C5-Si10-C13-N14 38°; hydrogen bond N14-H···N6 2.04 Å, 18.0